Calculated positions (Å), a relaxed molecule. Atoms in no particular order

Positions:
C1 -0.217 0.052 -0.787
H2 4.334 0.197 -2.019
O3 2.123 0.105 -0.803
H4 -0.201 0.711 -1.647
C5 0.935 -0.348 -0.259
O6 3.303 -1.172 0.640
C7 3.272 -0.379 -0.261
F8 -4.069 1.579 -0.437
H9 5.356 -0.297 -0.639
C10 -3.750 0.670 0.567
H11 4.535 1.276 -0.647
H12 1.041 -1.016 0.580
C13 -1.714 -0.778 1.171
C14 -1.535 -0.360 -0.259
H15 -2.175 -0.860 -0.975
H16 -1.747 1.427 1.023
H17 -4.210 1.032 1.486
C18 -2.272 0.538 0.701
H19 -2.413 -1.576 1.376
H20 -0.859 -0.745 1.829
C21 4.459 0.230 -0.939
H22 -4.197 -0.288 0.296

Bonds of each atom but hydrogen, with their lengths:
C1: H4 1.084, C5 1.329, C14 1.478
O3: C5 1.383, C7 1.359
C5: C1 1.329, O3 1.383, H12 1.078
O6: C7 1.201
C7: O3 1.359, O6 1.201, C21 1.497
F8: C10 1.391
C10: F8 1.391, H17 1.090, C18 1.490, H22 1.091
C13: C14 1.501, C18 1.505, H19 1.080, H20 1.079
C14: C1 1.478, C13 1.501, H15 1.083, C18 1.507
C18: C10 1.490, C13 1.505, C14 1.507, H16 1.081
C21: H2 1.088, C7 1.497, H9 1.083, H11 1.089

Double bonds: C1=C5, O6=C7

C5=C1 E: O3 and C14 on opposite sides

SMILES: CC(=O)O/C=C/[C@H]1C[C@@H]1CF

Atoms in the order of the SMILES: C21, C7, O6, O3, C5, C1, C14, C13, C18, C10, F8